Calculated vibrations of C[C@H](Oc1ncncn1)[N+](=O)[O-], C5H6N4O3 (isolated molecules, harmonic)

Frequencies (harmonic, cm-1): 51, 62, 85, 150, 194, 228, 267, 339, 362, 372, 399, 564, 589, 656, 686, 710, 725, 837, 870, 887, 986, 989, 1012, 1047, 1091, 1167, 1172, 1183, 1202, 1311, 1336, 1362, 1386, 1398, 1425, 1429, 1474, 1498, 1504, 1606, 1622, 1636, 3068, 3142, 3160, 3168, 3200, 3202
Zero-point energy: 339.8 kJ/mol
Entropy at 298.15 K (vibrations below 60 cm^-1 counted as 60): 420.9 J/(mol K)
Rotational constants (GHz): 2.122, 0.650, 0.570